# Conformers (calculated, gas phase, atoms numbered as in the SMILES, hydrogens last, from a machine-learned potential, ±0.4 kJ/mol)

## O=C1OC[C@H]([SiH3])[C@@H]1C1CC1

conformer: shape, relative energy (kJ/mol)
- 1: C5-C7-C8-C9 164°, 0.0
- 2: C5-C7-C8-C9 -163°, 4.5
- 3: C5-C7-C8-C9 51°, 17.0

## CC(C)(C)c1cccc(O)c1

- 1: C1-C2-C5-C6 0°; C8-C9-O10-H24 0°, 0.0
- 2: C1-C2-C5-C6 0°; C8-C9-O10-H24 -180°, 0.2

## C#Cc1cc(S)ccn1

- 1: C4-C5-S6-H12 0°, 0.0
- 2: C4-C5-S6-H12 180°, 0.4

14
C#Cc1cc(S)ccn1 conformer 1, 0.0 kJ/mol
C -1.5470 -3.1053 -0.4357
C -0.9507 -2.1020 -0.1326
C -0.2536 -0.8889 0.1896
C -0.3369 0.1944 -0.6858
C 0.3415 1.3652 -0.3672
S 0.3180 2.7982 -1.3783
C 1.0743 1.3970 0.8172
C 1.0900 0.2628 1.6168
N 0.4476 -0.8700 1.3320
H -2.0662 -3.9963 -0.6871
H -0.9215 0.1050 -1.5896
H -0.4697 2.2936 -2.3332
H 1.6212 2.2808 1.1130
H 1.6531 0.2655 2.5409

14
C#Cc1cc(S)ccn1 conformer 2, 0.4 kJ/mol
C 0.4421 -2.0485 -2.9647
C 0.3456 -1.4791 -1.9062
C 0.2154 -0.7673 -0.6663
C -0.2806 0.5360 -0.6793
C -0.4023 1.2187 0.5269
S -1.0274 2.8576 0.4958
C -0.0212 0.5614 1.6934
C 0.4601 -0.7374 1.5939
N 0.5859 -1.4106 0.4508
H 0.5326 -2.5638 -3.8885
H -0.5608 0.9938 -1.6170
H -0.9583 3.0658 1.8142
H -0.0936 1.0405 2.6590
H 0.7626 -1.2670 2.4879

## C=C[C@H](C[C@@H](C=C)C(C)C)c1ccc(OC)cc1

- 1: C1-C2-C3-C4 -113°; C2-C3-C4-C5 -177°; C3-C4-C5-C6 179°; C4-C5-C6-C7 -118°; C4-C5-C8-C9 -60°, 0.0
- 2: C1-C2-C3-C4 -117°; C2-C3-C4-C5 65°; C3-C4-C5-C6 67°; C4-C5-C6-C7 -121°; C4-C5-C8-C9 171°, 0.0
- 3: C1-C2-C3-C4 12°; C2-C3-C4-C5 70°; C3-C4-C5-C6 64°; C4-C5-C6-C7 -112°; C4-C5-C8-C9 59°, 1.7
- 4: C1-C2-C3-C4 -116°; C2-C3-C4-C5 67°; C3-C4-C5-C6 69°; C4-C5-C6-C7 -123°; C4-C5-C8-C9 70°, 1.8
- 5: C1-C2-C3-C4 10°; C2-C3-C4-C5 72°; C3-C4-C5-C6 70°; C4-C5-C6-C7 -118°; C4-C5-C8-C9 -53°, 3.0

## C=C[C@@H](C[C@@H](C=C)C(C)C)c1ccc(OC)cc1

- 1: C1-C2-C3-C4 -3°; C2-C3-C4-C5 -176°; C3-C4-C5-C6 66°; C4-C5-C6-C7 -125°; C4-C5-C8-C9 -66°, 0.0
- 2: C1-C2-C3-C4 114°; C2-C3-C4-C5 -178°; C3-C4-C5-C6 62°; C4-C5-C6-C7 -116°; C4-C5-C8-C9 -179°, 1.5
- 3: C1-C2-C3-C4 -3°; C2-C3-C4-C5 -175°; C3-C4-C5-C6 72°; C4-C5-C6-C7 11°; C4-C5-C8-C9 71°, 4.5
- 4: C1-C2-C3-C4 120°; C2-C3-C4-C5 -60°; C3-C4-C5-C6 178°; C4-C5-C6-C7 -118°; C4-C5-C8-C9 -57°, 6.7
- 5: C1-C2-C3-C4 -129°; C2-C3-C4-C5 -176°; C3-C4-C5-C6 61°; C4-C5-C6-C7 29°; C4-C5-C8-C9 -179°, 9.9

## N#CCCCC1CCC1

- 1: C2-C3-C4-C5 -63°; C3-C4-C5-C6 178°; C4-C5-C6-C7 -68°, 0.0
- 2: C2-C3-C4-C5 -63°; C3-C4-C5-C6 -179°; C4-C5-C6-C7 171°, 0.2
- 3: C2-C3-C4-C5 57°; C3-C4-C5-C6 60°; C4-C5-C6-C7 63°, 1.0
- 4: C2-C3-C4-C5 -179°; C3-C4-C5-C6 -179°; C4-C5-C6-C7 67°, 1.0
- 5: C2-C3-C4-C5 58°; C3-C4-C5-C6 63°; C4-C5-C6-C7 -78°, 1.5